**Reaction energies, computed (isolated molecules, 298.15 K, from a machine-learned potential, ±0.6 kcal/mol)**

reaction: type | reaction enthalpy (kcal/mol)
- C#CCSSCCC(=O)O + hydrogen, [H][H] → C=CCSSCCC(=O)O: hydrogenation of the C#C bond to C=C | -42.1
- CN(C)c1cccc(N(C)C)n1 + chlorine, ClCl → CN(C)c1ccc(Cl)c(N(C)C)n1 + hydrogen chloride, Cl: chlorination of the aromatic ring | -25.4
- CS(=O)(=O)c1cc(N)on1 + chlorine, ClCl → CS(=O)(=O)c1noc(N)c1Cl + hydrogen chloride, Cl: chlorination of the aromatic ring | -23.3
- NC=C[N+](=O)[O-] + water, O → NCC(O)[N+](=O)[O-]: addition of water to the C=C bond | -4.4